Electron affinities of radicals, computed (isolated molecules, 298.15 K, ±2 kJ/mol)

radical	anion	electron affinity (kJ/mol)
C=CCOC(=O)[CH]c1ccncc1	C=CCOC(=O)[CH-]c1ccncc1	240
C#CC1[CH]C(=O)N(C(=O)O)CC1	C#CC1[CH-]C(=O)N(C(=O)O)CC1	273
[C]#CC1CCN(C(=O)O)C(=O)C1	[C-]#CC1CCN(C(=O)O)C(=O)C1	345
C#CC1CCN(C([O])=O)C(=O)C1	C#CC1CCN(C(=O)[O-])C(=O)C1	352